Calculated dissociation curves (isolated molecules, molecules kept rigid in the shapes that they have in contact, zero with the same shapes far apart, ±0.1 kcal/mol):

**C#C[C@@H]1CO1 and S (hydrogen sulfide), C···S**

| distance (Å) | interaction energy (kcal/mol) |
| --- | --- |
| 3.24 | -2.3 |
| 3.44 | -3.6 |
| 3.64 | -3.9 |
| 3.84 | -3.7 |
| 4.04 | -3.3 |
| 4.34 | -2.6 |
| 4.64 | -2.0 |
| 5.14 | -1.2 |
| 5.64 | -0.8 |
| 6.64 | -0.3 |
| 7.64 | -0.2 |
| 9.64 | -0.1 |

**C#C[C@@H](O)Cl and F (hydrogen fluoride), Cl···H**

| distance (Å) | interaction energy (kcal/mol) |
| --- | --- |
| 1.87 | -2.5 |
| 2.07 | -6.1 |
| 2.27 | -7.0 |
| 2.47 | -6.5 |
| 2.67 | -5.6 |
| 2.97 | -4.0 |
| 3.27 | -2.8 |
| 3.77 | -1.4 |
| 4.27 | -0.6 |
| 5.27 | -0.1 |
| 6.27 | 0.0 |
| 8.27 | 0.0 |

**Nc1cc[nH]n1 and C=O (formaldehyde), H···O**

| distance (Å) | interaction energy (kcal/mol) |
| --- | --- |
| 1.58 | -2.2 |
| 1.78 | -6.7 |
| 1.98 | -7.7 |
| 2.18 | -7.2 |
| 2.38 | -6.2 |
| 2.68 | -4.7 |
| 2.98 | -3.4 |
| 3.48 | -2.1 |
| 3.98 | -1.3 |
| 4.98 | -0.6 |
| 5.98 | -0.3 |
| 7.98 | -0.1 |

**C#C/C=C/P and c1cnc[nH]1, C···C**

| distance (Å) | interaction energy (kcal/mol) |
| --- | --- |
| 2.86 | -2.9 |
| 3.06 | -5.0 |
| 3.26 | -5.5 |
| 3.46 | -5.2 |
| 3.66 | -4.6 |
| 3.96 | -3.6 |
| 4.26 | -2.8 |
| 4.76 | -1.7 |
| 5.26 | -1.1 |
| 6.26 | -0.5 |
| 7.26 | -0.3 |
| 9.26 | -0.1 |

**O=c1cccc[nH]1 (2-pyridone) and BrBr (bromine), O···Br**

| distance (Å) | interaction energy (kcal/mol) |
| --- | --- |
| 2.12 | -2.8 |
| 2.32 | -7.7 |
| 2.52 | -8.8 |
| 2.72 | -8.3 |
| 2.92 | -7.1 |
| 3.22 | -5.3 |
| 3.52 | -3.7 |
| 4.02 | -2.1 |
| 4.52 | -1.2 |
| 5.52 | -0.4 |
| 6.52 | -0.1 |
| 8.52 | 0.0 |

**CS (methanethiol) and CNC(C)=O (N-methylacetamide), S···C**

| distance (Å) | interaction energy (kcal/mol) |
| --- | --- |
| 2.95 | -2.5 |
| 3.15 | -4.7 |
| 3.35 | -5.2 |
| 3.55 | -4.9 |
| 3.75 | -4.4 |
| 4.05 | -3.4 |
| 4.35 | -2.6 |
| 4.85 | -1.6 |
| 5.35 | -1.0 |
| 6.35 | -0.5 |
| 7.35 | -0.3 |
| 9.35 | -0.1 |